**Reaction enthalpies from bond strengths, computed (gas phase, 298.15 K, bond dissociation enthalpies in kcal/mol, from a machine-learned potential, ±0.5 kcal/mol)**

Fc1cnc(Cl)cn1 + Cl (hydrogen chloride) -> Fc1ncc(Cl)nc1Cl + [H][H] (hydrogen): ΔH 16.8 kcal/mol
  broken: C-H in Fc1cnc(Cl)cn1 109.4, Cl-H in Cl (hydrogen chloride) 103.0
  formed: C-Cl in Fc1ncc(Cl)nc1Cl 91.5, H-H in [H][H] (hydrogen) 104.1

Fc1cnc(S)cn1 + [H][H] (hydrogen) -> Sc1cnccn1 + F (hydrogen fluoride): ΔH -15.9 kcal/mol
  broken: C-F in Fc1cnc(S)cn1 125.1, H-H in [H][H] (hydrogen) 104.1
  formed: C-H in Sc1cnccn1 108.8, F-H in F (hydrogen fluoride) 136.3

N#Cc1cnc(S)cn1 + N (ammonia) -> NS + N#Cc1cnccn1: ΔH 18.0 kcal/mol
  broken: S-C in N#Cc1cnc(S)cn1 85.9, N-H in N (ammonia) 107.2
  formed: S-N in NS 66.6, C-H in N#Cc1cnccn1 108.5

N#Cc1cnccn1 + S (hydrogen sulfide) -> Sc1cnccn1 + C#N (hydrogen cyanide): ΔH 4.7 kcal/mol
  broken: C-C in N#Cc1cnccn1 124.7, S-H in S (hydrogen sulfide) 90.9
  formed: C-S in Sc1cnccn1 84.6, C-H in C#N (hydrogen cyanide) 126.3